**Computed geometry and vibrations (gas phase, Å, at the energy minimum)**

CC(=O)COC(=O)/C=C/C(C)(C)C, C10H16O3:

29
CC(=O)COC(=O)/C=C/C(C)(C)C C10H16O3
C 3.17 2.29 -0.91
C 3.88 1.18 -1.62
O 5.08 1.16 -1.78
C 3.06 0.04 -2.20
O 1.67 0.09 -1.91
C 1.34 -0.33 -0.67
O 2.15 -0.68 0.15
C -0.13 -0.28 -0.48
C -0.66 -0.64 0.69
C -2.11 -0.66 1.05
C -2.32 0.28 2.25
C -3.01 -0.21 -0.10
C -2.48 -2.09 1.47
H 3.87 3.09 -0.70
H 2.75 1.91 0.03
H 2.34 2.66 -1.51
H 3.50 -0.90 -1.86
H 3.14 0.09 -3.29
H -0.72 0.04 -1.32
H 0.03 -0.95 1.48
H -3.36 0.25 2.58
H -1.69 -0.02 3.09
H -2.07 1.31 1.99
H -2.89 -0.87 -0.96
H -4.05 -0.25 0.21
H -2.78 0.81 -0.41
H -1.85 -2.42 2.29
H -3.52 -2.13 1.79
H -2.35 -2.78 0.64

Frequencies (harmonic, cm-1): 24, 29, 38, 87, 109, 113, 159, 172, 232, 243, 260, 281, 286, 302, 332, 344, 364, 438, 445, 458, 504, 510, 577, 722, 742, 776, 790, 877, 884, 940, 950, 957, 964, 969, 1007, 1019, 1053, 1062, 1076, 1105, 1191, 1235, 1244, 1271, 1304, 1316, 1332, 1341, 1383, 1395, 1399, 1404, 1430, 1458, 1474, 1486, 1487, 1492, 1494, 1511, 1511, 1527, 1703, 1780, 1782, 3029, 3029, 3034, 3049, 3088, 3108, 3109, 3109, 3113, 3113, 3115, 3123, 3141, 3151, 3168, 3213
Zero-point energy: 6.685 eV
Entropy at 298.15 K (vibrations below 60 cm^-1 counted as 60): 511.5 J/(mol K)
Rotational constants (GHz): 2.080, 0.293, 0.288

CC(=O)COC(=O)/C=C/N(C)C, C8H13NO3:

25
CC(=O)COC(=O)/C=C/N(C)C C8H13NO3
C 1.42 -0.56 -3.16
C 0.43 -1.64 -3.49
O 0.63 -2.49 -4.33
C -0.90 -1.67 -2.75
O -1.05 -0.65 -1.77
C -0.44 -0.90 -0.58
O 0.21 -1.90 -0.40
C -0.67 0.18 0.36
C -0.09 0.09 1.58
N -0.23 0.96 2.60
C 0.72 0.93 3.70
C -0.96 2.19 2.40
H 2.24 -0.60 -3.87
H 1.79 -0.72 -2.15
H 0.93 0.41 -3.18
H -1.02 -2.66 -2.31
H -1.69 -1.50 -3.48
H -1.28 1.01 0.04
H 0.53 -0.77 1.78
H 0.21 1.19 4.63
H 1.54 1.64 3.54
H 1.13 -0.07 3.79
H -1.93 1.98 1.97
H -0.42 2.87 1.72
H -1.10 2.69 3.35

Frequencies (harmonic, cm-1): 21, 37, 49, 94, 110, 114, 153, 172, 184, 215, 277, 285, 297, 347, 368, 449, 459, 504, 539, 588, 729, 748, 784, 812, 860, 894, 981, 1006, 1007, 1082, 1093, 1107, 1129, 1133, 1167, 1187, 1260, 1280, 1303, 1330, 1372, 1388, 1394, 1444, 1454, 1462, 1473, 1477, 1485, 1493, 1498, 1520, 1539, 1679, 1757, 1779, 3008, 3013, 3049, 3085, 3092, 3095, 3124, 3141, 3144, 3147, 3168, 3182, 3233
Zero-point energy: 5.632 eV
Entropy at 298.15 K (vibrations below 60 cm^-1 counted as 60): 492.5 J/(mol K)
Rotational constants (GHz): 2.614, 0.343, 0.337